# Tautomeric equilibria, computed (gas phase, 298.15 K, from a machine-learned potential, ±0.5 kcal/mol)

tautomer A,tautomer B,ΔH (A to B) (kcal/mol),ΔG (A to B) (kcal/mol)
CN(C)CC=CC=C(O)OO,CN(C)CC=CCC(=O)OO,-22.3,-20.3
COC(O)=CC=CCBr,COC(=O)CC=CCBr,-19.1,-19.5
COC(O)=CC=CCC(C)(C)C,COC(=O)CC=CCC(C)(C)C,-20.2,-20.3
COC(O)=CC=CCC(C)C,COC(=O)CC=CCC(C)C,-20.3,-20.4
COC(O)=CC=CCC(F)(F)F,COC(=O)CC=CCC(F)(F)F,-20.1,-20.9
COC(O)=CC=CCC1CC1,COC(=O)CC=CCC1CC1,-20.5,-20.7
COC(O)=CC=CCC=[N+]=[N-],COC(=O)CC=CCC=[N+]=[N-],-20.2,-20.8
COC(O)=CC=CCCN,COC(=O)CC=CCCN,-20.3,-20.8
COC(O)=CC=CCCc1ccccc1,COC(=O)CC=CCCc1ccccc1,-22.1,-22.0
COC(O)=CC=CCCl,COC(=O)CC=CCCl,-20.7,-21.1
COC(O)=CC=CCF,COC(=O)CC=CCF,-22.2,-22.1
COC(O)=CC=CCN[N+](=O)[O-],COC(=O)CC=CCN[N+](=O)[O-],-20.3,-19.7